Conformers, calculated (gas phase, atoms numbered as in the SMILES, hydrogens last, ±0.4 kJ/mol)

COC[C@@](C)(CBr)c1ccc2nc(C(=O)O)[nH]c2c1N

| conformer | shape | relative energy (kJ/mol) |
| --- | --- | --- |
| 1 | C1-O2-C3-C4 -178°; O2-C3-C4-C5 -61°; C3-C4-C6-Br7 164°; C3-C4-C8-C9 104°; N12-C13-C14-O15 179°; hydrogen bond O16-H···N12 2.16 Å | 0.0 |
| 2 | C1-O2-C3-C4 -175°; O2-C3-C4-C5 -62°; C3-C4-C6-Br7 63°; C3-C4-C8-C9 3°; N12-C13-C14-O15 -180°; hydrogen bond O16-H···N12 2.15 Å | 0.4 |
| 3 | C1-O2-C3-C4 177°; O2-C3-C4-C5 51°; C3-C4-C6-Br7 63°; C3-C4-C8-C9 5°; N12-C13-C14-O15 -180°; hydrogen bond O16-H···N12 2.15 Å | 4.6 |
| 4 | C1-O2-C3-C4 176°; O2-C3-C4-C5 -161°; C3-C4-C6-Br7 84°; C3-C4-C8-C9 168°; N12-C13-C14-O15 -179°; hydrogen bond O16-H···N12 2.15 Å; hydrogen bond N20-H···O2 1.85 Å | 5.5 |
| 5 | C1-O2-C3-C4 171°; O2-C3-C4-C5 -166°; C3-C4-C6-Br7 -50°; C3-C4-C8-C9 111°; N12-C13-C14-O15 -1°; hydrogen bond N20-H···O2 1.83 Å | 7.6 |

NS(=O)(=O)[C@@H]1C[C@@H]1CC(O)(O)CCc1ccccc1

| conformer | shape | relative energy (kJ/mol) |
| --- | --- | --- |
| 1 | H20-N1-S2-O3 -89°; N1-S2-C5-C6 156°; C6-C7-C8-C9 -167°; C7-C8-C9-O10 -173°; C8-C9-O10-H28 -55°; hydrogen bond N1-H···O11 1.98 Å | 0.0 |
| 2 | H20-N1-S2-O3 -136°; N1-S2-C5-C6 -95°; C6-C7-C8-C9 95°; C7-C8-C9-O10 60°; C8-C9-O10-H28 -177° | 7.9 |
| 3 | H20-N1-S2-O3 -122°; N1-S2-C5-C6 149°; C6-C7-C8-C9 105°; C7-C8-C9-O10 58°; C8-C9-O10-H28 179° | 11.3 |
| 4 | H20-N1-S2-O3 51°; N1-S2-C5-C6 141°; C6-C7-C8-C9 84°; C7-C8-C9-O10 57°; C8-C9-O10-H28 -178° | 13.3 |
| 5 | H20-N1-S2-O3 39°; N1-S2-C5-C6 168°; C6-C7-C8-C9 -152°; C7-C8-C9-O10 -49°; C8-C9-O10-H28 169°; hydrogen bond N1-H···O11 2.05 Å; hydrogen bond O11-H···O4 2.05 Å | 14.5 |

NS(=O)(=O)[C@@H]1C[C@H]1CC(O)(O)CCc1ccccc1

| conformer | shape | relative energy (kJ/mol) |
| --- | --- | --- |
| 1 | H20-N1-S2-O3 114°; N1-S2-C5-C6 137°; C6-C7-C8-C9 137°; C7-C8-C9-O10 -80°; C8-C9-O10-H28 -178° | 0.0 |
| 2 | H20-N1-S2-O3 177°; N1-S2-C5-C6 -96°; C6-C7-C8-C9 154°; C7-C8-C9-O10 -56°; C8-C9-O10-H28 64°; hydrogen bond O10-H···O4 2.14 Å | 2.0 |
| 3 | H20-N1-S2-O3 46°; N1-S2-C5-C6 -88°; C6-C7-C8-C9 136°; C7-C8-C9-O10 -75°; C8-C9-O10-H28 174° | 5.8 |
| 4 | H20-N1-S2-O3 123°; N1-S2-C5-C6 -90°; C6-C7-C8-C9 133°; C7-C8-C9-O10 171°; C8-C9-O10-H28 -174° | 5.9 |
| 5 | H20-N1-S2-O3 -137°; N1-S2-C5-C6 -86°; C6-C7-C8-C9 -88°; C7-C8-C9-O10 -59°; C8-C9-O10-H28 -180° | 7.2 |

CC(=O)C1(CCO)CCCCC1

| conformer | shape | relative energy (kJ/mol) |
| --- | --- | --- |
| 1 | C1-C2-C4-C5 74°; C2-C4-C5-C6 60°; C4-C5-C6-O7 -69°; C5-C6-O7-H20 83°; C2 on C4 equatorial; C5 on C4 axial; hydrogen bond O7-H···O3 2.25 Å | 0.0 |
| 2 | C1-C2-C4-C5 -160°; C2-C4-C5-C6 70°; C4-C5-C6-O7 -173°; C5-C6-O7-H20 63°; C2 on C4 equatorial; C5 on C4 axial | 5.5 |
| 3 | C1-C2-C4-C5 64°; C2-C4-C5-C6 52°; C4-C5-C6-O7 -176°; C5-C6-O7-H20 -65°; C2 on C4 equatorial; C5 on C4 axial | 7.9 |
| 4 | C1-C2-C4-C5 -160°; C2-C4-C5-C6 68°; C4-C5-C6-O7 -179°; C5-C6-O7-H20 174°; C2 on C4 equatorial; C5 on C4 axial | 9.1 |